## Proton affinities (computed, isolated molecules, 298.15 K, ±0.5 kcal/mol)

### CN(C)C1CC(C2CC2)C(=O)O1

ion formed,atom,proton affinity (kcal/mol)
C[NH+](C)C1CC(C2CC2)C(=O)O1,N,223.3

### CSC1CCCC(S)C1

ion formed,atom,proton affinity (kcal/mol)
C[SH+]C1CCCC(S)C1,S,204.7
CSC1CCCC([SH2+])C1,S,193.7

### N#CCNC(=O)OCN

ion formed,atom,proton affinity (kcal/mol)
N#CCNC(=O)OC[NH3+],N,213.3
N#CCNC(=[OH+])OCN,O,207.0